Enthalpies of homolysis (computed, isolated molecules, 298.15 K, ±1.9 kJ/mol)

**C#Cc1nnsc1F**

bond: radicals formed, enthalpy of homolysis (kJ/mol)
C-C: [C]#C + Fc1[c]nns1, 595.9
C-F: C#Cc1[c]snn1 + fluorine atom ([F]), 510.2
C-H: [C]#Cc1nnsc1F + hydrogen atom ([H]), 554.0

**C#Cc1nnsc1NN**

C-C: [C]#C + NNc1[c]nns1, 603.4
C-N: C#Cc1[c]snn1 + [NH]N, 380.5
N-N: C#Cc1nnsc1[NH] + amino radical ([NH2]), 221.0
C-H: [C]#Cc1nnsc1NN + hydrogen atom ([H]), 512.7
N-H: C#Cc1nnsc1[N]N + hydrogen atom ([H]), 314.5
N-H: C#Cc1nnsc1N[NH] + hydrogen atom ([H]), 340.2

**C#Cc1nnsn1**

C-C: [C]#C + [c]1nnsn1, 586.4
C-H: [C]#Cc1nnsn1 + hydrogen atom ([H]), 563.1